Distorted molecules, calculated positions (Å) and forces (eV/Å, ±0.009). Atoms in the order of the SMILES, hydrogens last

CS(=O)(=O)/C=C(/O)CS:

Energy above the relaxed shape: 0.48 eV

atom x y z Fx Fy Fz
C1 -1.02 2.43 -0.29 -0.12 0.13 0.13
S2 -1.40 0.83 0.34 -3.10 0.62 4.17
O3 -1.83 0.02 -0.77 -0.15 -0.06 -0.02
O4 -2.35 1.02 1.57 3.54 -0.65 -4.47
C5 0.12 0.26 0.96 -0.09 0.10 0.22
C6 0.94 -0.65 0.41 0.03 -0.07 -0.02
O7 2.08 -0.93 1.08 -0.07 0.04 -0.02
C8 0.77 -1.35 -0.90 0.01 -0.01 -0.03
S9 1.21 -3.11 -0.80 -0.01 0.00 0.01
H10 -0.31 2.33 -1.11 0.01 -0.08 0.00
H11 -1.96 2.85 -0.65 0.00 -0.01 0.02
H12 -0.61 3.04 0.51 -0.02 -0.01 0.01
H13 0.38 0.69 1.92 -0.02 -0.01 -0.02
H14 2.42 -1.77 0.74 0.00 0.01 0.00
H15 1.48 -0.94 -1.62 -0.02 0.00 0.01
H16 -0.23 -1.23 -1.29 0.01 0.00 -0.01
H17 0.22 -3.47 0.03 0.01 0.00 -0.01

Bond to hydrogen, length, relaxed length, force on H away from its neighbour:
C1–H10 1.09 1.09 0.01
C1–H11 1.09 1.09 -0.01
C1–H12 1.09 1.09 -0.01
C5–H13 1.08 1.08 -0.03
O7–H14 0.97 0.97 -0.01
C8–H15 1.09 1.09 -0.02
C8–H16 1.08 1.08 -0.01
S9–H17 1.34 1.34 -0.01

C/C(=C\C=O)c1ccc([N+](=O)[O-])cc1:

Energy above the relaxed shape: 1.04 eV

atom x y z Fx Fy Fz
C1 -0.52 -0.94 2.39 0.00 -0.03 0.08
C2 -0.70 -1.06 0.90 -0.05 -0.02 -0.44
C3 -1.41 -2.03 0.30 -0.09 -0.09 -4.02
C4 -2.13 -3.12 0.97 -0.11 -0.14 -0.46
O5 -2.72 -3.98 0.36 0.00 0.00 0.11
C6 -0.03 -0.02 0.08 0.03 0.05 -0.01
C7 1.17 0.55 0.50 -0.01 -0.02 0.02
C8 1.82 1.50 -0.27 0.01 0.03 -0.01
C9 1.25 1.89 -1.47 0.00 -0.01 0.00
N10 1.92 2.90 -2.29 -0.02 0.01 -0.04
O11 3.00 3.33 -1.89 0.01 0.01 0.01
O12 1.37 3.26 -3.32 0.01 -0.02 0.03
C13 0.05 1.36 -1.92 0.01 -0.02 0.04
C14 -0.59 0.40 -1.14 -0.01 0.05 -0.03
H15 0.50 -1.22 2.67 -0.01 0.00 -0.02
H16 -0.68 0.09 2.71 0.00 -0.01 -0.01
H17 -1.20 -1.58 2.94 0.00 0.00 0.00
H18 -1.47 -2.10 -1.11 0.18 0.13 4.76
H19 -2.12 -3.13 2.07 0.04 0.06 -0.02
H20 1.62 0.25 1.44 0.00 0.01 0.00
H21 2.75 1.95 0.04 0.00 -0.01 0.00
H22 -0.38 1.70 -2.85 -0.01 0.01 -0.01
H23 -1.53 0.00 -1.46 0.02 0.02 0.02

Bond to hydrogen, length, relaxed length, force on H away from its neighbour:
C1–H15 1.09 1.09 -0.01
C1–H16 1.09 1.09 -0.01
C1–H17 1.08 1.08 0.00
C3–H18 1.41 1.08 -4.76
C4–H19 1.10 1.10 -0.02
C7–H20 1.08 1.08 0.00
C8–H21 1.08 1.08 0.00
C13–H22 1.08 1.08 0.02
C14–H23 1.07 1.07 -0.03

N[C@@H]1CC[C@H](Br)CC1:

Energy above the relaxed shape: 0.28 eV

atom x y z Fx Fy Fz
N1 1.86 -1.73 0.05 -0.78 -0.03 1.96
C2 1.04 -0.53 -0.10 1.86 0.19 -2.12
C3 0.62 -0.03 1.23 -2.35 0.86 0.55
C4 -0.24 1.26 1.08 1.84 -0.28 -0.96
C5 -1.38 1.13 0.13 -0.88 1.09 -1.24
Br6 -2.80 0.00 0.88 0.00 -0.09 0.03
C7 -0.92 0.58 -1.22 0.01 0.45 -0.59
C8 -0.14 -0.71 -1.06 -0.03 -0.14 -0.10
H9 2.18 -2.07 -0.81 0.40 -0.48 -1.37
H10 1.32 -2.47 0.50 0.27 0.32 -0.27
H11 1.77 0.21 -0.59 -0.97 -0.49 0.63
H12 1.43 0.18 1.90 0.55 -0.11 0.25
H13 -0.06 -0.78 1.68 0.48 0.07 0.03
H14 0.42 2.06 0.68 -0.30 -0.33 0.10
H15 -0.59 1.61 2.01 -0.43 0.34 1.45
H16 -1.91 2.11 -0.04 0.60 -0.96 0.35
H17 -1.79 0.43 -1.88 0.29 0.07 0.25
H18 -0.27 1.35 -1.74 -0.62 -0.68 0.71
H19 0.22 -1.04 -2.06 -0.03 0.04 0.53
H20 -0.79 -1.50 -0.65 0.13 0.19 -0.17

Bond to hydrogen, length, relaxed length, force on H away from its neighbour:
N1–H9 0.98 1.01 1.50
N1–H10 1.02 1.02 -0.49
C2–H11 1.15 1.09 -1.20
C3–H12 1.07 1.09 0.55
C3–H13 1.11 1.10 -0.33
C4–H14 1.11 1.09 -0.45
C4–H15 1.05 1.09 1.54
C5–H16 1.13 1.09 -1.17
C7–H17 1.10 1.08 -0.39
C7–H18 1.13 1.09 -1.14
C8–H19 1.11 1.09 -0.50
C8–H20 1.10 1.09 -0.28

CS(=O)(=O)[C@](N)(O)Cc1ccc(N)cc1:

Energy above the relaxed shape: 2.06 eV

atom x y z Fx Fy Fz
C1 -2.17 -0.37 0.51 0.25 0.25 4.29
S2 -1.57 -1.88 -0.09 0.05 2.87 -0.52
O3 -2.31 -2.92 0.47 -1.72 -2.59 1.34
O4 -1.52 -1.71 -1.49 0.42 -0.45 -1.60
C5 0.10 -2.09 0.50 2.29 -1.43 1.74
N6 0.42 -3.56 0.47 0.83 2.91 -0.31
O7 0.21 -1.71 1.92 -1.79 3.95 -3.84
C8 1.14 -1.32 -0.37 1.99 -3.80 -0.52
C9 1.01 0.08 -0.46 -0.24 5.52 2.81
C10 1.32 0.98 0.71 0.62 -1.33 0.71
C11 1.13 2.40 0.74 -0.26 -4.42 -1.72
C12 0.57 2.95 -0.42 0.92 1.39 0.24
N13 0.44 4.39 -0.40 0.25 -2.48 -2.83
C14 0.38 2.18 -1.58 -0.56 -1.94 1.71
C15 0.47 0.72 -1.56 1.26 3.56 1.69
H16 -2.09 -0.40 1.70 -0.06 0.00 -2.46
H17 -3.23 -0.23 0.33 -0.06 -0.32 -0.55
H18 -1.58 0.47 0.20 0.23 0.27 -0.44
H19 -0.44 -4.04 0.60 -1.05 -0.95 -0.10
H20 0.84 -3.74 -0.43 -0.18 -0.48 -0.08
H21 0.46 -2.45 2.36 1.20 -3.73 1.85
H22 2.19 -1.62 0.07 -1.96 0.46 -0.83
H23 1.08 -1.65 -1.47 0.03 -0.30 1.71
H24 1.76 0.40 1.65 -0.99 1.49 -2.03
H25 1.38 2.93 1.61 0.21 0.81 0.88
H26 0.25 4.77 0.47 -0.57 0.63 1.64
H27 -0.23 4.62 -1.12 -0.14 0.70 0.17
H28 -0.11 2.64 -2.40 -0.21 0.42 -0.99
H29 0.26 0.16 -2.39 -0.73 -1.01 -1.96

Bond to hydrogen, length, relaxed length, force on H away from its neighbour:
C1–H16 1.19 1.09 -2.46
C1–H17 1.08 1.08 0.11
C1–H18 1.07 1.08 0.47
N6–H19 0.99 1.02 1.35
N6–H20 1.01 1.01 0.08
O7–H21 0.90 0.97 4.32
C8–H22 1.18 1.09 -2.18
C8–H23 1.15 1.09 -1.55
C10–H24 1.19 1.07 -2.70
C11–H25 1.05 1.08 1.19
N13–H26 0.97 1.00 1.83
N13–H27 1.01 1.01 0.13
C14–H28 1.06 1.09 1.04
C15–H29 1.02 1.09 2.29

C#CCc1ccc(-c2ccc(Cl)cc2)s1:

Energy above the relaxed shape: 0.87 eV

atom x y z Fx Fy Fz
C1 3.49 3.34 -3.00 0.15 0.02 -0.06
C2 2.77 3.26 -2.04 0.32 -0.12 -1.90
C3 1.78 3.12 -1.05 3.19 1.20 5.67
C4 1.25 1.81 -0.75 -0.91 -1.28 -0.90
C5 1.36 0.73 -1.58 -0.10 -0.35 0.12
C6 0.60 -0.39 -1.14 0.07 -0.10 0.03
C7 -0.09 -0.15 0.02 0.05 0.00 -0.09
C8 -0.97 -1.05 0.76 0.02 -0.02 0.04
C9 -1.18 -0.91 2.14 -0.02 -0.01 0.01
C10 -2.01 -1.78 2.83 0.01 -0.01 0.00
C11 -2.63 -2.81 2.15 0.01 0.00 0.00
Cl12 -3.65 -3.91 3.01 0.00 0.00 0.00
C13 -2.44 -2.98 0.78 0.00 0.00 -0.02
C14 -1.62 -2.10 0.10 0.00 -0.01 -0.03
S15 0.20 1.47 0.57 0.03 0.18 0.00
H16 4.12 3.41 -3.85 0.09 0.02 0.07
H17 1.13 3.93 -0.93 -1.23 0.89 -0.50
H18 2.48 3.37 0.03 -1.61 -0.48 -2.46
H19 1.98 0.73 -2.46 -0.05 0.03 -0.04
H20 0.58 -1.34 -1.64 0.00 -0.01 0.01
H21 -0.68 -0.11 2.67 0.00 0.01 0.00
H22 -2.17 -1.66 3.89 0.00 0.01 0.00
H23 -2.94 -3.79 0.27 0.01 0.02 0.01
H24 -1.49 -2.21 -0.97 0.00 0.00 0.03

Bond to hydrogen, length, relaxed length, force on H away from its neighbour:
C1–H16 1.06 1.06 0.00
C3–H17 1.05 1.09 1.40
C3–H18 1.31 1.09 -2.98
C5–H19 1.08 1.08 0.00
C6–H20 1.07 1.07 0.00
C9–H21 1.08 1.08 0.01
C10–H22 1.08 1.08 0.00
C13–H23 1.08 1.08 -0.02
C14–H24 1.08 1.08 -0.03

C#CC/C=C(\C)CC#N:

Energy above the relaxed shape: 1.26 eV

atom x y z Fx Fy Fz
C1 2.96 1.98 1.57 -0.19 -0.15 0.15
C2 2.00 1.27 1.65 -0.80 -0.28 -0.42
C3 0.82 0.40 1.61 1.37 1.24 -1.71
C4 0.03 0.58 0.35 0.64 7.66 4.60
C5 -0.46 -0.21 -0.47 -1.03 -7.46 -2.80
C6 -0.18 -1.74 -0.49 0.39 -0.34 2.80
C7 -1.33 0.11 -1.57 -0.11 2.10 -3.92
C8 -2.61 -0.58 -1.71 1.73 1.09 1.10
N9 -3.62 -1.10 -1.63 -1.90 -1.05 -0.22
H10 3.79 2.59 1.60 1.08 0.79 -0.04
H11 1.20 -0.54 1.71 0.62 -2.59 0.12
H12 0.30 0.60 2.49 -1.60 0.41 1.34
H13 -0.31 1.73 0.28 0.78 -2.54 -0.13
H14 -1.07 -2.38 -0.26 0.44 0.79 -0.80
H15 0.49 -2.04 0.36 -0.37 0.51 -0.53
H16 0.38 -2.09 -1.34 -0.25 0.08 -0.78
H17 -0.82 -0.09 -2.57 -0.26 0.08 1.26
H18 -1.45 1.21 -1.60 -0.53 -0.34 0.01

Bond to hydrogen, length, relaxed length, force on H away from its neighbour:
C1–H10 1.03 1.06 1.34
C3–H11 1.02 1.09 2.63
C3–H12 1.04 1.09 2.01
C4–H13 1.20 1.08 -2.64
C6–H14 1.12 1.09 -0.97
C6–H15 1.12 1.08 -0.76
C6–H16 1.08 1.09 0.46
C7–H17 1.14 1.09 -1.24
C7–H18 1.11 1.09 -0.28

CC(=O)Cc1ccc(Cc2ccccc2)s1:

Energy above the relaxed shape: 0.45 eV

atom x y z Fx Fy Fz
C1 -2.76 -1.40 -3.32 1.77 -0.33 1.43
C2 -3.34 -0.03 -3.19 0.51 -0.75 0.01
O3 -4.52 0.10 -3.30 -1.06 0.79 -0.03
C4 -2.40 1.13 -2.92 0.44 -0.54 -1.24
C5 -1.48 0.92 -1.78 -0.91 0.18 -0.05
C6 -0.16 0.70 -1.80 2.22 -0.44 0.10
C7 0.44 0.45 -0.49 -1.47 0.62 -0.67
C8 -0.52 0.55 0.49 0.60 -0.61 -0.30
C9 -0.33 0.35 1.97 0.52 0.76 0.17
C10 1.13 0.02 2.31 0.18 0.38 0.14
C11 2.09 1.05 2.57 -4.48 0.68 -0.79
C12 3.35 0.74 2.87 2.62 0.80 0.54
C13 3.79 -0.56 2.90 -0.84 -2.26 -0.39
C14 2.87 -1.62 2.64 -0.10 2.40 0.08
C15 1.55 -1.31 2.34 0.56 0.96 0.28
S16 -2.10 0.85 -0.17 0.30 0.00 0.44
H17 -2.29 -1.70 -2.33 -0.73 0.29 -1.16
H18 -1.92 -1.40 -4.01 0.11 0.05 -0.20
H19 -3.49 -2.10 -3.64 -0.45 -0.29 -0.03
H20 -3.03 1.98 -2.83 -0.46 0.96 0.30
H21 -1.79 1.29 -3.84 -0.32 -0.15 0.61
H22 0.43 0.70 -2.73 -0.43 0.01 0.53
H23 1.49 0.29 -0.33 -0.02 -0.07 0.12
H24 -1.01 -0.41 2.36 0.12 -0.20 -0.05
H25 -0.61 1.28 2.47 0.10 -0.15 0.07
H26 1.68 2.11 2.55 0.79 -1.19 0.02
H27 4.06 1.55 3.07 -0.14 -0.30 -0.03
H28 4.80 -0.83 3.10 0.41 0.17 0.18
H29 3.15 -2.63 2.68 0.61 -1.18 0.07
H30 0.84 -2.08 2.16 -0.47 -0.58 -0.17

Bond to hydrogen, length, relaxed length, force on H away from its neighbour:
C1–H17 1.14 1.09 -1.39
C1–H18 1.09 1.09 0.21
C1–H19 1.06 1.09 0.51
C4–H20 1.06 1.09 1.07
C4–H21 1.12 1.09 -0.70
C6–H22 1.10 1.08 -0.68
C7–H23 1.07 1.08 0.01
C9–H24 1.09 1.09 0.05
C9–H25 1.09 1.09 -0.12
C11–H26 1.14 1.08 -1.39
C12–H27 1.10 1.08 -0.32
C13–H28 1.06 1.07 0.38
C14–H29 1.05 1.08 1.30
C15–H30 1.06 1.09 0.76

C=C[C@H](N/C=C\N(C)C)OC:

Energy above the relaxed shape: 1.07 eV

atom x y z Fx Fy Fz
C1 -1.86 1.46 -3.04 -0.01 -0.03 0.01
C2 -0.83 1.14 -2.26 0.02 0.06 0.29
C3 -0.73 -0.14 -1.49 -1.52 -1.86 -2.27
N4 -0.62 0.01 -0.15 5.62 7.26 2.57
C5 -0.42 -0.94 0.77 -1.08 -2.91 0.40
C6 0.27 -0.91 1.91 0.16 0.41 -0.11
N7 1.02 0.25 2.27 -0.07 0.03 -0.02
C8 0.18 1.24 2.96 0.02 0.05 -0.03
C9 2.18 -0.09 3.07 0.02 -0.02 0.00
O10 0.31 -0.96 -2.01 0.16 0.08 0.04
C11 -0.03 -1.55 -3.25 0.01 0.00 -0.04
H12 -2.71 0.80 -3.13 0.02 0.01 0.01
H13 -1.89 2.39 -3.59 0.02 -0.03 0.00
H14 0.03 1.81 -2.17 0.04 0.02 0.02
H15 -1.67 -0.69 -1.56 -0.20 -0.20 -0.88
H16 0.31 0.78 0.04 -3.29 -2.27 -0.39
H17 -1.01 -1.80 0.50 0.08 -0.62 0.47
H18 0.25 -1.75 2.59 -0.01 0.00 -0.10
H19 -0.18 0.87 3.92 0.00 -0.01 0.01
H20 0.77 2.14 3.12 -0.02 -0.02 0.00
H21 -0.67 1.48 2.33 0.01 0.00 0.02
H22 2.75 0.81 3.29 0.01 0.01 0.00
H23 1.91 -0.56 4.03 0.00 0.01 -0.03
H24 2.82 -0.77 2.52 0.00 0.00 0.00
H25 -0.18 -0.80 -4.03 0.00 -0.01 0.01
H26 0.79 -2.20 -3.53 0.01 0.00 0.00
H27 -0.95 -2.14 -3.16 0.01 0.01 0.00

Bond to hydrogen, length, relaxed length, force on H away from its neighbour:
C1–H12 1.08 1.08 -0.02
C1–H13 1.08 1.08 -0.03
C2–H14 1.09 1.09 0.05
C3–H15 1.09 1.09 0.33
N4–H16 1.22 1.01 -3.99
C5–H17 1.08 1.08 0.33
C6–H18 1.08 1.08 -0.06
C8–H19 1.09 1.09 0.01
C8–H20 1.09 1.09 -0.03
C8–H21 1.08 1.08 -0.02
C9–H22 1.09 1.09 0.01
C9–H23 1.10 1.10 -0.03
C9–H24 1.08 1.08 0.00
C11–H25 1.09 1.09 -0.01
C11–H26 1.08 1.08 0.01
C11–H27 1.10 1.10 -0.01